Vibrations, computed (gas phase, harmonic):

Nc1ccc(/C=N\COC(F)(F)F)cc1, C9H9F3N2O:

Vibrational wavenumbers, cm⁻¹: 18, 29, 53, 86, 112, 150, 224, 278, 289, 302, 320, 385, 419, 426, 449, 474, 512, 540, 570, 606, 628, 647, 668, 720, 732, 807, 830, 840, 862, 870, 936, 970, 977, 1011, 1031, 1086, 1099, 1112, 1152, 1183, 1203, 1230, 1248, 1310, 1323, 1333, 1345, 1362, 1424, 1431, 1475, 1509, 1558, 1624, 1654, 1673, 1694, 3038, 3098, 3115, 3172, 3178, 3188, 3219, 3579, 3685
Zero-point energy: 467.0 kJ/mol
Entropy at 298.15 K (vibrations below 60 cm^-1 counted as 60): 483.3 J/(mol K)
Rotational constants (GHz): 1.425, 0.245, 0.233

CSN1CCN(CN)CC1, C6H15N3S:

Vibrational wavenumbers, cm⁻¹: 62, 91, 125, 161, 174, 214, 239, 266, 290, 322, 336, 380, 440, 490, 509, 593, 698, 722, 804, 852, 871, 946, 952, 962, 976, 1004, 1050, 1082, 1086, 1101, 1143, 1173, 1185, 1224, 1235, 1254, 1296, 1315, 1332, 1344, 1357, 1366, 1391, 1403, 1422, 1455, 1468, 1488, 1490, 1493, 1500, 1509, 1528, 1647, 2934, 2935, 2942, 2973, 2976, 3006, 3041, 3073, 3101, 3104, 3121, 3133, 3134, 3516, 3610
Zero-point energy: 582.7 kJ/mol
Entropy at 298.15 K (vibrations below 60 cm^-1 counted as 60): 431.0 J/(mol K)
Rotational constants (GHz): 3.034, 0.544, 0.516

c1ccc([C@H]2CCCCN2)cc1, C11H15N:

Vibrational wavenumbers, cm⁻¹: 37, 90, 102, 238, 245, 282, 299, 369, 411, 443, 489, 530, 544, 627, 640, 712, 770, 795, 811, 854, 860, 865, 907, 925, 949, 955, 990, 1006, 1018, 1044, 1054, 1076, 1081, 1100, 1144, 1159, 1172, 1175, 1195, 1236, 1238, 1278, 1297, 1321, 1339, 1350, 1364, 1372, 1388, 1395, 1412, 1477, 1483, 1487, 1493, 1497, 1511, 1532, 1633, 1654, 2916, 2932, 3020, 3036, 3039, 3078, 3083, 3088, 3092, 3168, 3179, 3189, 3198, 3206, 3519
Zero-point energy: 630.8 kJ/mol
Entropy at 298.15 K (vibrations below 60 cm^-1 counted as 60): 412.0 J/(mol K)
Rotational constants (GHz): 2.513, 0.505, 0.489

CC[C@](O)(C#N)CO, C5H9NO2:

Vibrational wavenumbers, cm⁻¹: 97, 110, 160, 171, 205, 240, 313, 369, 399, 414, 457, 517, 580, 654, 721, 802, 919, 978, 1023, 1045, 1102, 1110, 1160, 1220, 1254, 1331, 1345, 1386, 1413, 1425, 1426, 1482, 1500, 1509, 1518, 2277, 3046, 3051, 3053, 3094, 3126, 3128, 3143, 3767, 3814
Zero-point energy: 370.0 kJ/mol
Entropy at 298.15 K (vibrations below 60 cm^-1 counted as 60): 384.9 J/(mol K)
Rotational constants (GHz): 2.740, 1.690, 1.326

C[C@H]1CC[C@@H](CCl)C1, C7H13Cl:

Vibrational wavenumbers, cm⁻¹: 41, 108, 187, 210, 236, 270, 354, 426, 513, 525, 602, 715, 782, 848, 873, 890, 934, 949, 972, 1004, 1046, 1073, 1093, 1127, 1146, 1196, 1223, 1245, 1261, 1286, 1306, 1322, 1337, 1343, 1359, 1378, 1399, 1416, 1489, 1489, 1494, 1504, 1506, 1512, 3006, 3027, 3028, 3034, 3038, 3056, 3082, 3092, 3094, 3102, 3107, 3108, 3142
Zero-point energy: 495.9 kJ/mol
Entropy at 298.15 K (vibrations below 60 cm^-1 counted as 60): 380.9 J/(mol K)
Rotational constants (GHz): 2.865, 1.024, 0.973